**Computed isomers (gas phase, 298.15 K)**

C10H11NO (±0.2 kcal/mol)

| isomer | ΔH relative to the lowest isomer listed (kcal/mol) |
| --- | --- |
| O/C=C\[C@@H]1C[C@H]1c1ccncc1 | 0.0 |
| O/C=C\[C@@H]1C[C@@H]1c1ccncc1 | 1.3 |
| O/C=C/[C@@H]1C[C@H]1c1ccncc1 | 1.5 |
| O/C=C/[C@@H]1C[C@@H]1c1ccncc1 | 2.4 |

C16H14N2OS (±0.3 kcal/mol)

| isomer | ΔH relative to the lowest isomer listed (kcal/mol) |
| --- | --- |
| CSc1c(/C=N/c2ccccc2O)ccc2cc[nH]c12 | 0.0 |
| CSc1c(/C=N\c2ccccc2O)ccc2cc[nH]c12 | 4.9 |

C10H12ClN (±0.5 kcal/mol)

| isomer | ΔH relative to the lowest isomer listed (kcal/mol) |
| --- | --- |
| Cl[C@@H]1CCN(c2ccccc2)C1 | 0.0 |
| N=C(CCCl)Cc1ccccc1 | 0.7 |
| Nc1ccc(C/C=C/CCl)cc1 | 5.3 |
| ClCc1cccnc1C1CCC1 | 15.2 |
| ClC[C@@H]1N[C@H]1Cc1ccccc1 | 18.1 |

C7H15NO (±0.19 kcal/mol)

| isomer | ΔH relative to the lowest isomer listed (kcal/mol) |
| --- | --- |
| CN(C)[C@@H]1CC[C@H](O)C1 | 0.0 |
| CN(C)[C@@H]1CC[C@@H](O)C1 | 1.4 |

C11H18O2 (±0.2 kcal/mol)

| isomer | ΔH relative to the lowest isomer listed (kcal/mol) |
| --- | --- |
| C=CO[C@@H](/C=C/C(C)(C)C)C(C)=O | 0.0 |
| C=CO[C@@H](/C=C\C(C)(C)C)C(C)=O | 3.5 |

C7H6N4O (±0.5 kcal/mol)

| isomer | ΔH relative to the lowest isomer listed (kcal/mol) |
| --- | --- |
| NC(=O)c1cnc2nc[nH]c2c1 | 0.0 |
| CC(=O)Nc1ccc(C#N)nn1 | 36.5 |

C14H28OSi (±0.3 kcal/mol)

| isomer | ΔH relative to the lowest isomer listed (kcal/mol) |
| --- | --- |
| CO[C@@H]1C[C@H]([Si](C)(C)C)C[C@@H]2CCCC[C@@H]21 | 0.0 |
| CO[C@@H]1C[C@@H]([Si](C)(C)C)C[C@H]2CCCC[C@H]21 | 0.2 |
| CO[C@@H]1C[C@@H]([Si](C)(C)C)C[C@@H]2CCCC[C@@H]21 | 1.9 |
| CO[C@@H]1C[C@@H]([Si](C)(C)C)C[C@@H]2CCCC[C@H]21 | 2.9 |

C9H21NO2 (±0.2 kcal/mol)

| isomer | ΔH relative to the lowest isomer listed (kcal/mol) |
| --- | --- |
| CN(C)[C@@H](O)[C@@H](O)CC(C)(C)C | 0.0 |
| CN(C)[C@@H](O)[C@H](O)CC(C)(C)C | 0.3 |